# Enthalpies of homolysis (calculated, gas phase, 298.15 K, ±1.8 kJ/mol)

## CC=C=CCN

bond: radicals formed | enthalpy of homolysis (kJ/mol)
N-H: CC=C=CC[NH] + hydrogen atom ([H]) | 423
C-H: [CH2]C=C=CCN + hydrogen atom ([H]) | 372
C-H: CC=C=[C]CN + hydrogen atom ([H]) | 371
C-H: C[C]=C=CCN + hydrogen atom ([H]) | 366
C-C: methyl radical ([CH3]) + [CH]=C=CCN | 334
C-H: CC=C=C[CH]N + hydrogen atom ([H]) | 331
C-N: [CH2]C=C=CC + amino radical ([NH2]) | 307
C-C: [CH]=C=CC + [CH2]N | 302

## CC=C=CCO

O-H: CC=C=CC[O] + hydrogen atom ([H]) | 442
C-H: CC=C=[C]CO + hydrogen atom ([H]) | 375
C-H: [CH2]C=C=CCO + hydrogen atom ([H]) | 373
C-H: C[C]=C=CCO + hydrogen atom ([H]) | 366
C-H: CC=C=C[CH]O + hydrogen atom ([H]) | 353
C-O: [CH2]C=C=CC + hydroxyl radical ([OH]) | 340
C-C: methyl radical ([CH3]) + [CH]=C=CCO | 335
C-C: [CH]=C=CC + [CH2]O | 317